Bond dissociation enthalpies (calculated, gas phase, 298.15 K, from a machine-learned potential, ±0.02 eV):

**C#CCC(=C)C=CC(=O)O**

bond: radicals formed, bond dissociation enthalpy (eV)
C-H: [C]#CCC(=C)C=CC(=O)O + [H] (hydrogen atom), 5.794
C-C: C#CC[C]=C + [CH]=CC(=O)O, 5.075
C-H: [CH]=C(C=CC(=O)O)CC#C + [H] (hydrogen atom), 4.924
C-C: [C]#C + [CH2]C(=C)C=CC(=O)O, 4.918
C-H: C#CCC(=C)C=[C]C(=O)O + [H] (hydrogen atom), 4.880
O-H: C#CCC(=C)C=CC([O])=O + [H] (hydrogen atom), 4.761
C-O: C#CCC(=C)C=C[C]=O + [OH] (hydroxyl radical), 4.717
C-H: C#CCC(=C)[C]=CC(=O)O + [H] (hydrogen atom), 4.587
C-C: [CH]=CC(=C)CC#C + O=[C]O, 4.566
C-H: C#C[CH]C(=C)C=CC(=O)O + [H] (hydrogen atom), 3.545
C-C: C#C[CH2] + C=[C]C=CC(=O)O, 3.401

**C#CCC(=C)C=CS**

C-H: [C]#CCC(=C)C=CS + [H] (hydrogen atom), 5.791
C-C: C#CC[C]=C + [CH]=CS, 4.988
C-C: [C]#C + [CH2]C(=C)C=CS, 4.914
C-H: [CH]=C(C=CS)CC#C + [H] (hydrogen atom), 4.901
C-H: C#CCC(=C)C=[C]S + [H] (hydrogen atom), 4.511
C-H: C#CCC(=C)[C]=CS + [H] (hydrogen atom), 4.498
C-S: [CH]=CC(=C)CC#C + [SH] (sulfanyl radical), 3.750
C-H: C#C[CH]C(=C)C=CS + [H] (hydrogen atom), 3.543
S-H: C#CCC(=C)C=C[S] + [H] (hydrogen atom), 3.363
C-C: C#C[CH2] + C=[C]C=CS, 3.315

**C#CCC=CC(=C)CN**

C-H: [C]#CCC=CC(=C)CN + [H] (hydrogen atom), 5.767
C-C: [CH]=CCC#C + C=[C]CN, 4.928
C-H: [CH]=C(C=CCC#C)CN + [H] (hydrogen atom), 4.868
C-H: C#CC[C]=CC(=C)CN + [H] (hydrogen atom), 4.720
C-C: [C]#C + [CH2]C=CC(=C)CN, 4.569
C-H: C#CCC=[C]C(=C)CN + [H] (hydrogen atom), 4.449
N-H: C#CCC=CC(=C)C[NH] + [H] (hydrogen atom), 4.325
C-C: C#C[CH2] + [CH]=CC(=C)CN, 3.861
C-C: C#CCC=C[C]=C + [CH2]N, 3.638
C-H: C#CCC=CC(=C)[CH]N + [H] (hydrogen atom), 3.471
C-H: C#C[CH]C=CC(=C)CN + [H] (hydrogen atom), 3.254
C-N: C#CCC=CC([CH2])=C + [NH2] (amino radical), 3.187

**C#CCC=CC(=C)c1ccc(Cl)cc1**

C-H: [C]#CCC=CC(=C)c1ccc(Cl)cc1 + [H] (hydrogen atom), 5.781
C-H: C#CCC=CC(=C)c1c[c]c(Cl)cc1 + [H] (hydrogen atom), 4.959
C-H: C#CCC=CC(=C)c1[c]cc(Cl)cc1 + [H] (hydrogen atom), 4.913
C-H: [CH]=C(C=CCC#C)c1ccc(Cl)cc1 + [H] (hydrogen atom), 4.876
C-H: C#CC[C]=CC(=C)c1ccc(Cl)cc1 + [H] (hydrogen atom), 4.768
C-C: [CH]=CCC#C + C=[C]c1ccc(Cl)cc1, 4.671
C-C: C#CCC=C[C]=C + Clc1cc[c]cc1, 4.589
C-C: [C]#C + [CH2]C=CC(=C)c1ccc(Cl)cc1, 4.546
C-H: C#CCC=[C]C(=C)c1ccc(Cl)cc1 + [H] (hydrogen atom), 4.429
C-Cl: C#CCC=CC(=C)c1cc[c]cc1 + [Cl] (chlorine atom), 4.213
C-C: C#C[CH2] + [CH]=CC(=C)c1ccc(Cl)cc1, 3.896
C-H: C#C[CH]C=CC(=C)c1ccc(Cl)cc1 + [H] (hydrogen atom), 3.234

**C#CCC=CC(=C)c1ccc(OC)cc1**

C-H: [C]#CCC=CC(=C)c1ccc(OC)cc1 + [H] (hydrogen atom), 5.783
C-H: C#CCC=CC(=C)c1[c]cc(OC)cc1 + [H] (hydrogen atom), 4.896
C-H: [CH]=C(C=CCC#C)c1ccc(OC)cc1 + [H] (hydrogen atom), 4.895
C-H: C#CCC=CC(=C)c1c[c]c(OC)cc1 + [H] (hydrogen atom), 4.876
C-H: C#CC[C]=CC(=C)c1ccc(OC)cc1 + [H] (hydrogen atom), 4.767
C-C: [CH]=CCC#C + C=[C]c1ccc(OC)cc1, 4.707
C-C: C#CCC=C[C]=C + COc1cc[c]cc1, 4.626
C-C: [C]#C + [CH2]C=CC(=C)c1ccc(OC)cc1, 4.567
C-H: C#CCC=[C]C(=C)c1ccc(OC)cc1 + [H] (hydrogen atom), 4.449
C-O: C#CCC=CC(=C)c1cc[c]cc1 + C[O] (methoxy radical), 4.443
C-H: C#CCC=CC(=C)c1ccc(O[CH2])cc1 + [H] (hydrogen atom), 4.230
C-C: C#C[CH2] + [CH]=CC(=C)c1ccc(OC)cc1, 3.938
C-H: C#C[CH]C=CC(=C)c1ccc(OC)cc1 + [H] (hydrogen atom), 3.250
C-O: C#CCC=CC(=C)c1ccc([O])cc1 + [CH3] (methyl radical), 2.762

**C=C(C#CC)C=CF**

C-C: C=[C]C=CF + [C]#CC, 5.598
C-F: [CH]=CC(=C)C#CC + [F] (fluorine atom), 5.410
C-C: [C]#CC(=C)C=CF + [CH3] (methyl radical), 5.387
C-H: [CH]=C(C#CC)C=CF + [H] (hydrogen atom), 4.965
C-H: C=C(C#CC)C=[C]F + [H] (hydrogen atom), 4.932
C-C: C=[C]C#CC + [CH]=CF, 4.713
C-H: C=C([C]=CF)C#CC + [H] (hydrogen atom), 4.684
C-H: [CH2]C#CC(=C)C=CF + [H] (hydrogen atom), 3.843